Bond lengths and angles (calculated, gas phase, atoms numbered as in the SMILES, hydrogens last)

CC(=O)NC/C(=C\F)n1cnnc1N

bond	length (Å)
C1-C2	1.504
C2=O3	1.223
C2-N4	1.358
N4-C5	1.447
C5-C6	1.511
C6=C7	1.328
C7-F8	1.335
C6-N9	1.414
N9:C10	1.376
C10:N11	1.298
N11:N12	1.391
N12:C13	1.307
C13-N14	1.377
C13:N9	1.373

angle	value (degrees)
C1-C2-O3	122.7
C1-C2-N4	116.2
O3-C2-N4	121.0
C2-N4-C5	120.6
N4-C5-C6	112.5
C5-C6-C7	124.2
C5-C6-N9	117.6
C7-C6-N9	118.0
C6-C7-F8	120.7
C6-N9-C10	127.5
C6-N9-C13	127.8
C10-N9-C13	103.7
N9-C10-N11	111.1
C10-N11-N12	107.3

CS(=O)(=O)c1cncc([N+](=O)[O-])c1

bond	length (Å)
C1-S2	1.765
S2=O3	1.430
S2=O4	1.431
S2-C5	1.770
C5:C6	1.393
C6:N7	1.335
N7:C8	1.333
C8:C9	1.389
C9-N10	1.467
N10=O11	1.220
N10-O12	1.221
C9:C13	1.382
C13:C5	1.386

angle	value (degrees)
C1-S2-O3	108.1
C1-S2-O4	108.0
C1-S2-C5	103.4
O3-S2-O4	121.4
O3-S2-C5	107.2
O4-S2-C5	107.2
S2-C5-C6	120.2
S2-C5-C13	119.9
C6-C5-C13	119.9
C5-C6-N7	123.0
C6-N7-C8	117.6
N7-C8-C9	122.2
C8-C9-N10	119.5
C8-C9-C13	121.1